Computed reaction energies (gas phase, 298.15 K, ±0.03 eV)

reaction: reaction enthalpy (eV) | ΔG (eV)
CC(CC#N)CC=O + O -> CC(CC=O)CC(N)=O: -0.717 | -0.202
CC(CC#N)CC=O + C#N -> CC(CC#N)CC(O)C#N: -0.510 | -0.034